# Effects of one substituent, calculated (isolated molecules, 298.15 K, ±0.6 kcal/mol)

## Bond dissociation enthalpy

substituent      molecule                   product                            bond dissociation enthalpy (kcal/mol)
aminomethyl      CC(C)(C)C(CO)CCN           CC(C)(C)[C](CO)CCN + [H]           92.0
isopropyl        CC(C)CC(CO)C(C)(C)C        CC(C)C[C](CO)C(C)(C)C + [H]        94.7
chloromethyl     CC(C)(C)C(CO)CCCl          CC(C)(C)[C](CO)CCCl + [H]          96.0
hydroxy          CC(C)(C)C(CO)CO            CC(C)(C)[C](CO)CO + [H]            96.4
trifluoromethyl  CC(C)(C)C(CO)CC(F)(F)F     CC(C)(C)[C](CO)CC(F)(F)F + [H]     96.5
H                CC(CO)C(C)(C)C             C[C](CO)C(C)(C)C + [H]             96.6
4-fluorophenyl   CC(C)(C)C(CO)Cc1ccc(F)cc1  CC(C)(C)[C](CO)Cc1ccc(F)cc1 + [H]  97.3

substituent      molecule                  product                            bond dissociation enthalpy (kcal/mol)
methylthio       CSC1CCN(Cl)CC1            CSC1[CH]CN(Cl)CC1 + [H]            98.8
methylsulfonyl   CS(=O)(=O)C1CCN(Cl)CC1    CS(=O)(=O)C1[CH]CN(Cl)CC1 + [H]    99.5
chloro           ClC1CCN(Cl)CC1            ClC1[CH]CN(Cl)CC1 + [H]            99.6
dimethylamino    CN(C)C1CCN(Cl)CC1         CN(C)C1[CH]CN(Cl)CC1 + [H]         99.9
mercapto         SC1CCN(Cl)CC1             SC1[CH]CN(Cl)CC1 + [H]             100.0
methyl           CC1CCN(Cl)CC1             CC1[CH]CN(Cl)CC1 + [H]             100.2
phenyl           ClN1CCC(c2ccccc2)CC1      ClN1C[CH]C(c2ccccc2)CC1 + [H]      100.2
H                ClN1CCCCC1                ClN1C[CH]CCC1 + [H]                100.3
aminomethyl      NCC1CCN(Cl)CC1            NCC1[CH]CN(Cl)CC1 + [H]            100.3
ethyl            CCC1CCN(Cl)CC1            CCC1[CH]CN(Cl)CC1 + [H]            100.3
carbamoyl        NC(=O)C1CCN(Cl)CC1        NC(=O)C1[CH]CN(Cl)CC1 + [H]        100.6
benzyl           ClN1CCC(Cc2ccccc2)CC1     ClN1C[CH]C(Cc2ccccc2)CC1 + [H]     100.6
amino            NC1CCN(Cl)CC1             NC1[CH]CN(Cl)CC1 + [H]             100.8
acetamido        CC(=O)NC1CCN(Cl)CC1       CC(=O)NC1[CH]CN(Cl)CC1 + [H]       100.8
methoxy          COC1CCN(Cl)CC1            COC1[CH]CN(Cl)CC1 + [H]            100.8
carboxy          O=C(O)C1CCN(Cl)CC1        O=C(O)C1[CH]CN(Cl)CC1 + [H]        100.9
acetoxy          CC(=O)OC1CCN(Cl)CC1       CC(=O)OC1[CH]CN(Cl)CC1 + [H]       101.2
nitro            O=[N+]([O-])C1CCN(Cl)CC1  O=[N+]([O-])C1[CH]CN(Cl)CC1 + [H]  101.2
ethynyl          C#CC1CCN(Cl)CC1           C#CC1[CH]CN(Cl)CC1 + [H]           101.4
trifluoromethyl  FC(F)(F)C1CCN(Cl)CC1      FC(F)(F)C1[CH]CN(Cl)CC1 + [H]      101.4

## Hydrogenation of the C=N bond with [H][H]

substituent      molecule           product           reaction enthalpy (kcal/mol)
acetoxy          C=NCOC(C)=O        CNCOC(C)=O        -28.3
methoxycarbonyl  C=NCC(=O)OC        CNCC(=O)OC        -26.5
hydroxy          C=NCO              CNCO              -26.1
methoxy          C=NCOC             CNCOC             -25.7
ethynyl          C#CCN=C            C#CCNC            -25.6
methylsulfonyl   C=NCS(C)(=O)=O     CNCS(C)(=O)=O     -25.2
2-thienyl        C=NCc1cccs1        CNCc1cccs1        -24.8
2-furyl          C=NCc1ccco1        CNCc1ccco1        -24.7
acetyl           C=NCC(C)=O         CNCC(C)=O         -24.7
acetamido        C=NCNC(C)=O        CNCNC(C)=O        -24.5
4-cyanophenyl    C=NCc1ccc(C#N)cc1  CNCc1ccc(C#N)cc1  -24.4
oxiranyl         C=NCC1CO1          CNCC1CO1          -24.2
dimethylamino    C=NCN(C)C          CNCN(C)C          -24.2
4-aminophenyl    C=NCc1ccc(N)cc1    CNCc1ccc(N)cc1    -24.2
2-oxopropyl      C=NCCC(C)=O        CNCCC(C)=O        -23.8
methyl           C=NCC              CCNC              -23.2
cyclobutyl       C=NCC1CCC1         CNCC1CCC1         -23.0
ethyl            C=NCCC             CCCNC             -22.8
tert-butyl       C=NCC(C)(C)C       CNCC(C)(C)C       -22.5
dihydroxyboryl   C=NCB(O)O          CNCB(O)O          -22.4